Calculated electron affinities of radicals (gas phase, 298.15 K, ±0.6 kcal/mol)

| radical | anion | electron affinity (kcal/mol) |
| --- | --- | --- |
| [CH2]C(=O)OC(=O)C(=CC=C)c1ccc(F)cc1 | C=CC=C(C(=O)OC([CH2-])=O)c1ccc(F)cc1 | 60.7 |
| [CH2]C(=O)OC(=O)C(=CC=C)c1ccccc1 | C=CC=C(C(=O)OC([CH2-])=O)c1ccccc1 | 57.6 |